Isomers, computed (gas phase, 298.15 K)

**C10H17NO2 (±1 kJ/mol)**

| isomer | relative enthalpy (kJ/mol) |
| --- | --- |
| CC(=O)N[C@H]1CCCC[C@@H]1C(C)=O | 0 |
| CC(=O)N[C@H]1CCCC[C@H]1C(C)=O | 0 |

**C9H8O2 (±0.9 kJ/mol)**

| isomer | relative enthalpy (kJ/mol) |
| --- | --- |
| C#C[C@H]1COC(=O)[C@@H]1C#CC | 0 |
| C#C[C@H]1COC(=O)[C@H]1C#CC | 3 |

**C9H13NO3 (±2 kJ/mol)**

| isomer | relative enthalpy (kJ/mol) |
| --- | --- |
| CC(=O)N[C@H]1COC(=O)[C@H]1C1CC1 | 0 |
| CC(=O)O[C@H]1CC(=O)N(C2CC2)C1 | 5 |
| COC(=O)[C@H]1CC(=O)N(C2CC2)C1 | 26 |
| C#CCCC(=O)N(C)CC(=O)OC | 127 |

**C11H15N7OS (±1.3 kJ/mol)**

| isomer | relative enthalpy (kJ/mol) |
| --- | --- |
| C[C@](NN)(c1ccsc1)c1ncnc(/C=N/O)c1NN | 0 |
| C[C@](NN)(c1ccsc1)c1ncnc(/C=N\O)c1NN | 8 |

**C15H18N2O (±3 kJ/mol)**

| isomer | relative enthalpy (kJ/mol) |
| --- | --- |
| COc1cc(CC[C@H](C)c2ccccn2)ccn1 | 0 |
| CN(CC1CCC1)C(=O)Cc1ccc(C#N)cc1 | 63 |

**C19H22N2S (±1.3 kJ/mol)**

| isomer | relative enthalpy (kJ/mol) |
| --- | --- |
| N#Cc1cc(C#N)cc(CS[C@@]23CCCC[C@H]2CCCC3)c1 | 0 |
| N#Cc1cc(C#N)cc(CS[C@@]23CCCC[C@@H]2CCCC3)c1 | 8 |

**C10H17NOS (±2 kJ/mol)**

| isomer | relative enthalpy (kJ/mol) |
| --- | --- |
| C1C[C@H]2OCN[C@H]3CSCC[C@]23C1 | 0 |
| C#C[C@H]1C[C@@H](CO)[C@H](C(C)(C)N)S1 | 144 |

**C17H27N5O (±4 kJ/mol)**

| isomer | relative enthalpy (kJ/mol) |
| --- | --- |
| CC(C)c1cnnc(NC(=O)N[C@H]2CN[C@H]3CCCCC[C@H]32)c1 | 0 |
| N[C@H]1CCC[C@H](C(=O)NC2CCCC2)[C@@H](/C=N/c2cc[nH]n2)C1 | 40 |
| Cc1cnc(C(C)(C)C)c(N(C)c2ncc(N(C)CCO)[nH]2)c1 | 68 |
| O[C@H]([C@H]1CC[C@]23CCC[C@H]2CN[C@H]3C1)[C@@H]1CNc2n[nH]nc2C1 | 78 |
| NC(=O)[C@H]1CC[C@H](CCC[C@@H]2CCCc3cnnnc3C2)CN1 | 81 |
| CC(C)(C)[C@H]1CCN[C@H]2C[C@@H](C(=O)Nc3ccnnn3)CC[C@@H]12 | 83 |
| C1CC[C@H]2NCN[C@]2(Cc2onc3c2N[C@H]2CCCC[C@@H]32)NC1 | 195 |